Electron affinities of radicals (computed, isolated molecules, 298.15 K, ±0.03 eV)

| radical | anion | electron affinity (eV) |
| --- | --- | --- |
| O=C[C]1CCCC(COC2CCNCC2)C1 | O=C[C-]1CCCC(COC2CCNCC2)C1 | 1.653 |
| O=CC1CCCC(COC2CC[N]CC2)C1 | O=CC1CCCC(COC2CC[N-]CC2)C1 | 1.140 |
| C[C]1CC(S)OC1=O | C[C-]1CC(S)OC1=O | 1.860 |
| CC1CC([S])OC1=O | CC1CC([S-])OC1=O | 2.798 |
| COc1c(N=Cn2cnnc2Br)c(F)cc(C([NH])=O)c1S(N)(=O)=O | COc1c(N=Cn2cnnc2Br)c(F)cc(C([NH-])=O)c1S(N)(=O)=O | 4.024 |
| COc1c(N=Cn2cnnc2Br)c(F)cc(C(N)=O)c1S([NH])(=O)=O | COc1c(N=Cn2cnnc2Br)c(F)cc(C(N)=O)c1S([NH-])(=O)=O | 4.043 |